## Geometry (calculated, isolated molecules, Å, at the energy minimum)

### CCO[C@H]1CN[C@]2(S(C)(=O)=O)[C@H](OC)SCC[C@@H]2[C@@H]1O, C12H23NO5S2

Rotational constants (GHz): 0.449, 0.217, 0.184

43
CCO[C@H]1CN[C@]2(S(C)(=O)=O)[C@H](OC)SCC[C@@H]2[C@@H]1O
H -3.173 -0.015 -2.670
H -2.048 0.289 0.288
H 2.192 4.000 2.736
C 3.383 -0.275 -0.642
C -2.850 -1.055 -2.780
H 2.277 -2.009 -1.242
O -2.211 -1.501 -1.595
S -0.033 0.151 2.456
O 1.607 2.467 1.552
C -1.045 -0.770 -1.264
H 4.086 -0.351 -1.470
H -0.475 -0.554 -2.174
H -4.546 -1.653 -3.950
H -0.366 2.480 2.790
H -2.141 -1.099 -3.613
C 2.080 -0.970 -0.980
H -1.884 1.220 -1.211
C -4.038 -1.950 -3.034
N -0.123 1.152 -0.135
H -1.800 1.680 2.056
C 2.563 3.021 2.448
S 3.098 1.485 -0.373
C 1.044 -0.990 0.155
H -4.745 -1.887 -2.208
H 3.857 -0.704 0.243
H 1.656 -0.487 -1.860
C -0.238 -1.673 -0.348
H -1.416 1.406 3.772
H 3.533 3.128 1.961
H 2.657 2.383 3.329
C -1.372 0.529 -0.543
O 1.033 0.095 3.424
H -0.205 2.120 0.136
H -0.871 -1.922 0.500
H -3.717 -2.985 -3.134
O -0.973 -0.938 2.407
H 1.446 -1.601 0.970
H -0.685 -3.255 -1.333
H 2.568 0.663 1.800
C 2.003 1.219 1.048
O 0.137 -2.861 -1.030
C 0.732 0.415 0.732
C -0.999 1.602 2.786

### CCO[C@H]1CN[C@]2(S(C)(=O)=O)[C@@H](OC)SCC[C@H]2[C@H]1O, C12H23NO5S2

Rotational constants (GHz): 0.511, 0.201, 0.192

43
CCO[C@H]1CN[C@]2(S(C)(=O)=O)[C@@H](OC)SCC[C@H]2[C@H]1O
C -1.470 1.185 0.641
H 2.703 -1.858 2.053
C -5.394 -0.328 -1.404
H -1.702 0.546 1.499
H 2.146 -1.399 3.694
C 0.389 -0.484 -0.764
S 3.515 -0.321 -0.233
H -1.721 1.179 -1.477
C -1.920 0.503 -0.632
H -5.638 -0.869 -0.492
O -1.571 -1.885 -0.148
C 2.232 0.945 0.113
H -5.762 0.691 -1.311
H 3.839 3.293 1.693
H -5.900 -0.809 -2.240
H -3.533 -1.359 -1.721
C 1.249 -1.721 -0.991
H 3.279 -2.200 -1.603
H 0.241 2.096 1.311
H 1.294 -2.336 -0.092
H 0.580 0.190 -1.610
O -0.063 -1.602 2.066
C -1.116 -0.784 -0.886
S 0.800 -0.442 2.145
C 2.641 -1.329 -1.456
C 2.370 -1.047 2.688
C 3.631 2.706 0.805
H 2.588 -0.788 -2.402
N -0.048 1.518 0.532
O 2.661 1.737 1.178
H 0.775 -2.330 -1.763
O -3.300 0.288 -0.500
H 2.099 1.557 -0.787
H -3.637 0.218 -2.532
H -2.022 2.114 0.763
H -1.219 -1.833 0.751
C 0.834 0.392 0.429
O 0.442 0.612 3.053
C -3.900 -0.334 -1.621
H 3.236 3.355 0.020
H 3.083 -0.231 2.707
H -1.261 -1.069 -1.932
H 4.548 2.231 0.454

### CCO[C@H]1CN[C@@]2(S(C)(=O)=O)[C@H](OC)SCC[C@@H]2[C@@H]1O, C12H23NO5S2

Rotational constants (GHz): 0.399, 0.242, 0.222

43
CCO[C@H]1CN[C@@]2(S(C)(=O)=O)[C@H](OC)SCC[C@@H]2[C@@H]1O
N -1.283 0.047 -0.051
H 1.120 0.303 0.936
C 0.742 -1.726 1.042
S -0.356 -1.028 -2.322
C 2.457 -0.574 -0.459
C -0.035 0.022 -0.754
H -0.923 -2.512 2.132
H 0.021 -1.074 -4.555
H -2.154 -1.202 3.692
H -2.183 0.833 5.149
O -0.689 1.963 -1.982
C -1.657 -1.208 0.599
H 0.109 3.846 -2.363
H -0.806 1.486 4.253
H -2.013 0.356 -0.679
S 1.939 1.724 -1.912
H 1.460 -1.717 1.866
H 1.475 -0.445 -3.713
C -0.640 -1.560 1.669
C 0.299 1.474 -1.126
H -1.725 -2.052 -0.098
C -0.795 3.380 -1.970
C 2.989 0.819 -0.748
H 3.082 1.390 0.177
H 0.600 -2.905 -0.508
O 0.227 -2.339 -2.117
H 0.051 0.618 -3.962
O -0.491 -0.560 2.659
C 0.397 -0.395 -3.791
H -2.648 -1.073 1.028
H 0.283 2.020 -0.176
H -2.378 0.277 2.743
O 0.884 -2.975 0.415
H -0.611 0.022 5.222
C -1.295 0.569 4.576
O -1.776 -0.945 -2.531
H 3.131 -1.074 0.241
H 2.438 -1.180 -1.364
C -1.674 -0.268 3.378
H -0.974 3.738 -0.954
H -1.641 3.631 -2.600
C 1.078 -0.497 0.186
H 3.967 0.789 -1.225

### CCO[C@H]1CN[C@H]2[C@H]1CCCN[C@H]2[C@@H](Nc1ncc[nH]1)SC, C15H27N5OS

Rotational constants (GHz): 0.346, 0.193, 0.137

49
CCO[C@H]1CN[C@H]2[C@H]1CCCN[C@H]2[C@@H](Nc1ncc[nH]1)SC
C 1.117 0.078 0.403
C -0.570 1.454 1.445
H -0.776 -0.647 1.168
C -1.080 -0.072 -3.118
H -0.744 3.013 4.629
H 1.736 -3.598 -4.046
H -1.710 4.374 4.039
C -0.375 3.534 2.577
H 1.587 1.988 -0.112
H 2.780 -1.693 1.678
H 2.594 -2.684 -2.795
H -3.722 -0.951 -4.746
C -2.932 -0.407 -4.263
H 1.335 -3.198 -0.040
C 0.980 -1.857 2.887
C 1.214 -1.215 -0.433
H 0.097 -2.499 2.871
H -0.917 3.934 1.715
C 0.102 -1.409 -1.477
N 1.139 -2.352 0.473
S 0.252 -3.056 -2.302
H -1.191 1.313 -0.626
C -0.424 1.812 -0.029
N 0.103 -0.348 -2.454
C 1.672 -2.751 -3.368
O 0.245 2.302 2.242
H 2.168 -1.159 -0.979
C -2.694 0.923 -4.101
H 1.498 -2.041 3.832
H 1.391 0.253 3.095
H 0.437 4.223 2.804
H -1.605 1.478 1.796
H 0.512 0.504 -2.066
H -3.287 1.749 -4.453
N -1.536 1.132 -3.373
H -1.678 -2.029 -3.583
N 0.904 1.303 -0.402
H -2.127 2.728 3.568
H 2.081 0.180 0.902
H -0.856 -1.502 -0.952
H -0.211 -0.221 3.606
N -1.885 -1.044 -3.621
H 2.209 -3.325 1.945
C 1.874 -2.309 1.734
C 0.013 0.041 1.483
C -1.296 3.401 3.775
C 0.549 -0.393 2.841
H 1.517 -1.834 -3.931
H -0.491 2.878 -0.233

### CCO[C@H]1CN[C@H]2[C@@H]1CCCN[C@@H]2[C@H](Nc1ncc[nH]1)SC, C15H27N5OS

Rotational constants (GHz): 0.515, 0.123, 0.114

49
CCO[C@H]1CN[C@H]2[C@@H]1CCCN[C@@H]2[C@H](Nc1ncc[nH]1)SC
N -1.520 -0.007 -0.170
H 0.163 -3.743 3.191
C -2.708 3.071 -3.023
C -0.247 -0.348 -0.826
H 3.248 1.409 -2.593
H 1.095 0.596 0.565
H -0.053 -1.490 6.515
H -0.180 0.220 -2.907
C 0.504 -1.212 1.446
H -1.960 -0.843 0.193
O -1.688 2.090 -3.076
H -1.137 2.433 -1.125
H -3.182 1.175 -0.686
S -0.028 -2.893 0.926
H 2.112 -3.176 6.313
C 1.456 -1.590 3.661
H 3.934 -0.481 -1.245
C 2.464 0.743 -2.225
C -1.334 1.595 -1.807
H -0.159 -0.353 4.225
H -2.743 -0.010 -1.941
C 0.611 -1.701 5.697
H 1.063 2.279 -2.775
H -3.696 4.369 -4.417
H -0.308 -1.335 -1.301
H 3.261 0.781 -0.232
C -2.350 0.661 -1.165
H -2.005 4.029 -4.808
H -3.238 2.796 -5.084
C 1.191 1.548 -1.974
H 1.295 2.123 -1.049
H 1.947 -1.721 -0.966
C 1.685 -2.527 5.569
H -2.405 3.876 -2.344
C 0.889 -0.411 0.194
H -0.359 -0.734 1.908
N 2.133 -0.940 -0.347
C 3.007 0.033 -0.988
N 2.207 -2.461 4.290
H -1.113 -4.516 2.233
H -3.632 2.635 -2.628
N 1.623 -1.162 2.357
C -0.643 -3.568 2.483
C -0.087 0.721 -1.940
N 0.474 -1.094 4.461
H 2.281 0.010 -3.017
H 2.447 -1.567 1.934
C -2.926 3.599 -4.420
H -1.391 -2.909 2.921

### CCO[C@H]1CN[C@H]2C[C@H](C)[C@@H](N)S[C@@H]21, C10H20N2OS

Rotational constants (GHz): 0.959, 0.435, 0.349

34
CCO[C@H]1CN[C@H]2C[C@H](C)[C@@H](N)S[C@@H]21
N 2.298 1.349 0.859
H -0.264 1.961 1.550
C 0.603 2.685 -0.293
H -2.112 0.280 1.614
H -0.184 2.451 -2.305
C 0.180 3.240 -1.649
N -2.347 0.377 0.631
H -0.117 -5.106 0.795
H -1.349 2.960 0.581
C 0.675 -4.391 1.011
C -1.060 -1.465 -0.341
H -1.011 -1.762 -1.395
H -3.097 -0.891 -0.848
C -0.591 2.176 0.530
C 0.511 -3.152 0.166
H -2.941 -1.662 0.735
S 1.172 0.082 -1.215
H 2.662 2.198 1.275
H 0.234 -0.332 0.936
H 3.066 0.698 0.761
C -0.183 -0.234 -0.070
H 1.314 -2.435 0.364
H -1.495 1.108 -1.097
H 1.021 3.723 -2.148
C 1.719 1.641 -0.447
H -0.611 3.979 -1.528
H 2.447 2.029 -1.168
H 1.636 -4.862 0.808
C -1.183 0.920 -0.065
O -0.746 -2.575 0.473
H 0.630 -4.136 2.068
H 1.053 3.509 0.274
H 0.548 -3.397 -0.903
C -2.475 -0.966 0.043